**Conformers (computed, gas phase, atoms numbered as in the SMILES, hydrogens last, ±0.004 eV)**

**CS(=O)(=O)/C=C/C(=O)OCc1ccc(F)cc1**

conformer	shape	energy above the lowest (eV)
1	C1-S2-C5-C6 -118°; C5-C6-C7-O8 -4°; C6-C7-O9-C10 179°; C7-O9-C10-C11 -86°; O9-C10-C11-C12 -84°	0.000
2	C1-S2-C5-C6 -115°; C5-C6-C7-O8 0°; C6-C7-O9-C10 178°; C7-O9-C10-C11 -82°; O9-C10-C11-C12 -77°	0.000
3	C1-S2-C5-C6 114°; C5-C6-C7-O8 -1°; C6-C7-O9-C10 178°; C7-O9-C10-C11 -85°; O9-C10-C11-C12 -81°	0.005
4	C1-S2-C5-C6 -117°; C5-C6-C7-O8 -2°; C6-C7-O9-C10 -180°; C7-O9-C10-C11 179°; O9-C10-C11-C12 -89°	0.036
5	C1-S2-C5-C6 -116°; C5-C6-C7-O8 0°; C6-C7-O9-C10 -180°; C7-O9-C10-C11 -177°; O9-C10-C11-C12 -85°	0.037

**CS(=O)(=O)/C=C/C(=O)OCc1ccc(N)cc1**

conformer	shape	energy above the lowest (eV)
1	C1-S2-C5-C6 116°; C5-C6-C7-O8 1°; C6-C7-O9-C10 -178°; C7-O9-C10-C11 83°; O9-C10-C11-C12 -98°	0.000
2	C1-S2-C5-C6 115°; C5-C6-C7-O8 0°; C6-C7-O9-C10 180°; C7-O9-C10-C11 -88°; O9-C10-C11-C12 -90°	0.006
3	C1-S2-C5-C6 -117°; C5-C6-C7-O8 -3°; C6-C7-O9-C10 -179°; C7-O9-C10-C11 179°; O9-C10-C11-C12 -85°	0.030
4	C1-S2-C5-C6 117°; C5-C6-C7-O8 3°; C6-C7-O9-C10 178°; C7-O9-C10-C11 -178°; O9-C10-C11-C12 -102°	0.032
5	C1-S2-C5-C6 -114°; C5-C6-C7-O8 -178°; C6-C7-O9-C10 179°; C7-O9-C10-C11 -175°; O9-C10-C11-C12 76°	0.049